# Calculated conformers (isolated molecules, atoms numbered as in the SMILES, hydrogens last, ±0.1 kcal/mol)

## FC(F)C1CCOCC1

conformer: shape | energy above the lowest (kcal/mol)
1: F1-C2-C4-C5 -178°; C2 on C4 equatorial | 0.00
2: F1-C2-C4-C5 178° | 5.73
3: F1-C2-C4-C5 62° | 5.77

## N#C[C@@H](F)COc1ccccc1

1: C2-C3-C5-O6 171°; C3-C5-O6-C7 178°; C5-O6-C7-C8 -178° | 0.00
2: C2-C3-C5-O6 66°; C3-C5-O6-C7 -179°; C5-O6-C7-C8 178° | 0.37
3: C2-C3-C5-O6 171°; C3-C5-O6-C7 -77°; C5-O6-C7-C8 -5° | 0.73
4: C2-C3-C5-O6 -54°; C3-C5-O6-C7 179°; C5-O6-C7-C8 -179° | 0.82
5: C2-C3-C5-O6 65°; C3-C5-O6-C7 79°; C5-O6-C7-C8 -177° | 1.30

## O=[N+]([O-])[C@@H]1N[C@@H]1Cc1ccccc1

1: O1-N2-C4-N5 10°; N5-C6-C7-C8 -161°; C6-C7-C8-C9 93° | 0.00
2: O1-N2-C4-N5 -170°; N5-C6-C7-C8 -157°; C6-C7-C8-C9 96° | 0.01
3: O1-N2-C4-N5 -174°; N5-C6-C7-C8 75°; C6-C7-C8-C9 80° | 0.90
4: O1-N2-C4-N5 8°; N5-C6-C7-C8 66°; C6-C7-C8-C9 82° | 0.93

## O=[N+]([O-])[C@@H]1N[C@H]1Cc1ccccc1

1: O1-N2-C4-N5 -161°; N5-C6-C7-C8 -84°; C6-C7-C8-C9 74° | 0.00
2: O1-N2-C4-N5 -160°; N5-C6-C7-C8 155°; C6-C7-C8-C9 88° | 0.28
3: O1-N2-C4-N5 -159°; N5-C6-C7-C8 155°; C6-C7-C8-C9 -97° | 0.32
4: O1-N2-C4-N5 33°; N5-C6-C7-C8 164°; C6-C7-C8-C9 111° | 3.44

## CP(C)[C@@H]1CCC[C@@H]2OCC[C@@H]21

1: C1-P2-C4-C5 -73°; P2 on C4 equatorial; O9 on C8 equatorial; C11 on C12 axial | 0.00
2: C1-P2-C4-C5 36°; P2 on C4 equatorial; O9 on C8 equatorial; C11 on C12 axial | 1.17
3: C1-P2-C4-C5 64°; P2 on C4 equatorial; O9 on C8 equatorial; C11 on C12 axial | 2.35
4: C1-P2-C4-C5 -58° | 3.34
5: C1-P2-C4-C5 35°; P2 on C4 axial; O9 on C8 axial; C11 on C12 equatorial | 3.91

## CP(C)[C@@H]1CCC[C@@H]2OCC[C@H]21

1: C1-P2-C4-C5 -157°; P2 on C4 equatorial; O9 on C8 equatorial; C11 on C12 equatorial | 0.00
2: C1-P2-C4-C5 89°; P2 on C4 equatorial; O9 on C8 equatorial; C11 on C12 equatorial | 1.21
3: C1-P2-C4-C5 -78° | 5.10
4: C1-P2-C4-C5 167° | 6.47